Computed conformers (gas phase, atoms numbered as in the SMILES, hydrogens last, ±0.1 kcal/mol)

**CN(c1nnccc1S)[C@@H]1CCC[C@@H]2C[C@H]3CCCC[C@@H]3N[C@H]21**

conformer: shape | energy above the lowest (kcal/mol)
1: C1-N2-C3-N4 36°; C7-C8-S9-H29 -168°; C1-N2-C10-C11 -130° | 0.00
2: C1-N2-C3-N4 -17°; C7-C8-S9-H29 176°; C1-N2-C10-C11 51° | 1.18
3: C1-N2-C3-N4 95°; C7-C8-S9-H29 169°; C1-N2-C10-C11 166° | 2.52
4: C1-N2-C3-N4 110°; C7-C8-S9-H29 163°; C1-N2-C10-C11 72° | 4.23

**CN(c1nnccc1S)[C@@H]1CCC[C@@H]2C[C@H]3CCCC[C@H]3N[C@@H]21**

1: C1-N2-C3-N4 31°; C7-C8-S9-H29 -164°; C1-N2-C10-C11 36°; N2 on C10 equatorial; C15 on C14 equatorial; N22 on C23 axial; C13 on C14 axial; C17 on C16 equatorial; C20 on C21 axial; C10 on C23 equatorial; C15 on C16 axial; N22 on C21 equatorial | 0.00
2: C1-N2-C3-N4 71°; C7-C8-S9-H29 175°; C1-N2-C10-C11 -179°; N2 on C10 equatorial; C15 on C14 equatorial; N22 on C23 axial; C13 on C14 axial; C17 on C16 equatorial; C20 on C21 axial; C10 on C23 equatorial; C15 on C16 axial; N22 on C21 equatorial | 0.23
3: C1-N2-C3-N4 27°; C7-C8-S9-H29 -2°; C1-N2-C10-C11 31°; N2 on C10 equatorial; C15 on C14 equatorial; N22 on C23 axial; C13 on C14 axial; C17 on C16 equatorial; C20 on C21 axial; C10 on C23 equatorial; C15 on C16 axial; N22 on C21 equatorial | 1.17
4: C1-N2-C3-N4 109°; C7-C8-S9-H29 163°; C1-N2-C10-C11 70°; N2 on C10 equatorial; C15 on C14 equatorial; N22 on C23 axial; C13 on C14 axial; C17 on C16 equatorial; C20 on C21 axial; C10 on C23 equatorial; C15 on C16 axial; N22 on C21 equatorial | 4.58
5: C1-N2-C3-N4 105°; C7-C8-S9-H29 -6°; C1-N2-C10-C11 -53°; N2 on C10 equatorial; C15 on C14 equatorial; N22 on C23 axial; C13 on C14 axial; C17 on C16 equatorial; C20 on C21 axial; C10 on C23 equatorial; C15 on C16 axial; N22 on C21 equatorial | 5.68

**CN(c1nnccc1S)[C@@H]1CCC[C@H]2C[C@@H]3CCCC[C@@H]3N[C@@H]21**

1: C1-N2-C3-N4 -87°; C7-C8-S9-H29 -172°; C1-N2-C10-C11 -50° | 0.00
2: C1-N2-C3-N4 -90°; C7-C8-S9-H29 4°; C1-N2-C10-C11 -47° | 0.95
3: C1-N2-C3-N4 93°; C7-C8-S9-H29 171°; C1-N2-C10-C11 177° | 1.28
4: C1-N2-C3-N4 98°; C7-C8-S9-H29 168°; C1-N2-C10-C11 173° | 2.85

**C/N=C(\COC(F)(F)F)c1ccccc1**

1: N2-C3-C4-O5 94°; C3-C4-O5-C6 175°; C4-O5-C6-F7 58°; N2-C3-C10-C11 -164° | 0.00
2: N2-C3-C4-O5 57°; C3-C4-O5-C6 81°; C4-O5-C6-F7 59°; N2-C3-C10-C11 -153° | 0.45
3: N2-C3-C4-O5 125°; C3-C4-O5-C6 -79°; C4-O5-C6-F7 -59°; N2-C3-C10-C11 169° | 0.57
4: N2-C3-C4-O5 62°; C3-C4-O5-C6 -176°; C4-O5-C6-F7 180°; N2-C3-C10-C11 155° | 0.83
5: N2-C3-C4-O5 -57°; C3-C4-O5-C6 -85°; C4-O5-C6-F7 59°; N2-C3-C10-C11 25° | 1.16

**C=C[C@@H]1N[C@H]1C1CC1**

1: C1-C2-C3-N4 -8°; N4-C5-C6-C7 20° | 0.00
2: C1-C2-C3-N4 -149°; N4-C5-C6-C7 130° | 0.62
3: C1-C2-C3-N4 96°; N4-C5-C6-C7 -50° | 0.85
4: C1-C2-C3-N4 -148°; N4-C5-C6-C7 -50° | 0.92
5: C1-C2-C3-N4 97°; N4-C5-C6-C7 -105° | 2.24

**O[C@@H]1CCc2ncnc(C[C@H]3CCc4nnccc4C3)c2C1**

1: H23-O1-C2-C3 -57°; N8-C9-C10-C11 98°; C9-C10-C11-C12 -180° | 0.00
2: H23-O1-C2-C3 -178°; N8-C9-C10-C11 100°; C9-C10-C11-C12 -178° | 0.04
3: H23-O1-C2-C3 -59°; N8-C9-C10-C11 -95°; C9-C10-C11-C12 68° | 0.09
4: H23-O1-C2-C3 58°; N8-C9-C10-C11 92°; C9-C10-C11-C12 175° | 0.18
5: H23-O1-C2-C3 -177°; N8-C9-C10-C11 -18°; C9-C10-C11-C12 174° | 0.44